# Conformers, computed (gas phase, atoms numbered as in the SMILES, hydrogens last, machine-learned potential, ±0.1 kcal/mol)

## C=Cc1cc(NC(C)=O)nc(N(C)C)n1

conformer	shape	energy above the lowest (kcal/mol)
1	C1-C2-C3-C4 -179°; C4-C5-N6-C7 0°; C5-N6-C7-C8 177°; N10-C11-N12-C13 168°	0.00
2	C1-C2-C3-C4 0°; C4-C5-N6-C7 -1°; C5-N6-C7-C8 179°; N10-C11-N12-C13 12°	0.60
3	C1-C2-C3-C4 -179°; C4-C5-N6-C7 -178°; C5-N6-C7-C8 1°; N10-C11-N12-C13 169°	2.36
4	C1-C2-C3-C4 -7°; C4-C5-N6-C7 -177°; C5-N6-C7-C8 0°; N10-C11-N12-C13 168°	3.34
5	C1-C2-C3-C4 -178°; C4-C5-N6-C7 4°; C5-N6-C7-C8 -1°; N10-C11-N12-C13 169°	3.55

## C=Cc1nc(Br)cc(C=O)n1

conformer	shape	energy above the lowest (kcal/mol)
1	C1-C2-C3-N4 1°; C7-C8-C9-O10 0°	0.00
2	C1-C2-C3-N4 -179°; C7-C8-C9-O10 -1°	0.22
3	C1-C2-C3-N4 0°; C7-C8-C9-O10 180°	3.84
4	C1-C2-C3-N4 -180°; C7-C8-C9-O10 -179°	3.89

## C=Cc1nc(C(C)C)cc(N(C)C)n1

conformer	shape	energy above the lowest (kcal/mol)
1	C1-C2-C3-N4 179°; N4-C5-C6-C7 61°; C9-C10-N11-C12 -168°	0.00
2	C1-C2-C3-N4 -180°; N4-C5-C6-C7 -167°; C9-C10-N11-C12 -168°	0.55

## C=Cc1nc(C=O)cc(C(=O)O)n1

conformer	shape	energy above the lowest (kcal/mol)
1	C1-C2-C3-N4 0°; N4-C5-C6-O7 -180°; C8-C9-C10-O11 0°; C9-C10-O12-H19 0°; hydrogen bond O12-H···N13 2.00 Å	0.00
2	C1-C2-C3-N4 -179°; N4-C5-C6-O7 -180°; C8-C9-C10-O11 0°; C9-C10-O12-H19 0°; hydrogen bond O12-H···N13 2.01 Å	0.29
3	C1-C2-C3-N4 -180°; N4-C5-C6-O7 -180°; C8-C9-C10-O11 0°; C9-C10-O12-H19 180°	2.47
4	C1-C2-C3-N4 0°; N4-C5-C6-O7 0°; C8-C9-C10-O11 0°; C9-C10-O12-H19 0°; hydrogen bond O12-H···N13 2.01 Å	3.15

## C=Cc1nc(CN)cc(CO)n1

conformer	shape	energy above the lowest (kcal/mol)
1	C1-C2-C3-N4 178°; N4-C5-C6-N7 167°; C5-C6-N7-H18 166°; C8-C9-C10-O11 178°; C9-C10-O11-H23 2°; hydrogen bond O11-H···N12 1.98 Å	0.00
2	C1-C2-C3-N4 0°; N4-C5-C6-N7 166°; C5-C6-N7-H18 -77°; C8-C9-C10-O11 -180°; C9-C10-O11-H23 0°; hydrogen bond O11-H···N12 1.99 Å	0.02
3	C1-C2-C3-N4 0°; N4-C5-C6-N7 -52°; C5-C6-N7-H18 -62°; C8-C9-C10-O11 -179°; C9-C10-O11-H23 -1°; hydrogen bond O11-H···N12 1.99 Å	0.24

## CC(=O)Nc1cc(C#N)nc(N)n1

conformer	shape	energy above the lowest (kcal/mol)
1	C1-C2-N4-C5 177°; C2-N4-C5-C6 -1°; N10-C11-N12-H19 -14°	0.00
2	C1-C2-N4-C5 1°; C2-N4-C5-C6 -179°; N10-C11-N12-H19 -168°	3.11
3	C1-C2-N4-C5 -1°; C2-N4-C5-C6 2°; N10-C11-N12-H19 -169°	3.85
4	C1-C2-N4-C5 180°; C2-N4-C5-C6 173°; N10-C11-N12-H19 -171°	6.94